Isomers (computed, isolated molecules, 298.15 K, ±1.2 kJ/mol):

C13H17F2NO4S2:

isomer: relative enthalpy (kJ/mol)
- Cc1ccc(S(=O)(=O)[C@H]2C[C@@H](S(N)(=O)=O)C[C@@H]2C(F)F)cc1: 0.0
- Cc1ccc(S(=O)(=O)[C@H]2C[C@H](S(N)(=O)=O)C[C@@H]2C(F)F)cc1: 5.4
- Cc1ccc(S(=O)(=O)[C@H]2C[C@H](S(N)(=O)=O)C[C@H]2C(F)F)cc1: 13.4
- Cc1ccc(S(=O)(=O)[C@H]2C[C@@H](S(N)(=O)=O)C[C@H]2C(F)F)cc1: 23.4

C9H19N3O3S:

- CO[C@H](N)C[C@H]1SC[C@@H](CNO)N1C(C)=O: 0.0
- CO[C@H](N)C[C@@H]1SC[C@H](CNO)N1C(C)=O: 7.9
- CO[C@H](N)C[C@@H]1SC[C@@H](CNO)N1C(C)=O: 19.9
- CO[C@H](N)C[C@H]1SC[C@H](CNO)N1C(C)=O: 22.9